**Electron affinities of radicals, calculated (isolated molecules, 298.15 K, from a machine-learned potential, ±0.02 eV)**

radical	anion	electron affinity (eV)
C=C[C](O)C#N	C=C[C-](O)C#N	1.511
C#CCC(O)C=C[NH]	C#CCC(O)C=C[NH-]	1.630
C#CC=C[C](O)C=O	C#CC=C[C-](O)C=O	2.045
C#CC([O])C=CN(C)C	C#CC([O-])C=CN(C)C	2.103
C=CC([O])C#CC	C=CC([O-])C#CC	2.266
C=CC([O])C(=C)C	C=CC([O-])C(=C)C	2.285
C#CCC=CC([O])C=C	C#CCC=CC([O-])C=C	2.319
C=C(C)C([O])C=CCN	C=C(C)C([O-])C=CCN	2.366
C#CCC([O])C=CN	C#CCC([O-])C=CN	2.427
C#CC([O])C=CCl	C#CC([O-])C=CCl	2.741
C#CC=CC([O])C=O	C#CC=CC([O-])C=O	2.919
C#CC=CC([O])C(F)F	C#CC=CC([O-])C(F)F	2.947
C=CC([O])C#N	C=CC([O-])C#N	2.980
C=CC(O)B([O])O	C=CC(O)B([O-])O	3.053
[C]#CCC=CC(O)C=C	[C-]#CCC=CC(O)C=C	3.086
[C]#CC(O)C=CN(C)C	[C-]#CC(O)C=CN(C)C	3.229
[C]#CCC(O)C=CN	[C-]#CCC(O)C=CN	3.283
[C]#CC=CC(O)C=O	[C-]#CC=CC(O)C=O	3.553
[C]#CC(O)C=CCl	[C-]#CC(O)C=CCl	3.576
[C]#CC=CC(O)C(F)F	[C-]#CC=CC(O)C(F)F	3.655